# Vibrations (calculated, gas phase, harmonic)

## CN(C)BCN(C)C, C5H15BN2

Frequencies (harmonic, cm-1): 66, 93, 139, 194, 229, 249, 268, 279, 289, 340, 354, 384, 423, 438, 648, 732, 752, 883, 930, 961, 1067, 1080, 1086, 1102, 1122, 1133, 1167, 1190, 1204, 1221, 1273, 1302, 1309, 1362, 1440, 1448, 1454, 1465, 1477, 1490, 1494, 1497, 1504, 1505, 1511, 1517, 1524, 1577, 2574, 2895, 2932, 2937, 3008, 3008, 3016, 3063, 3069, 3070, 3072, 3118, 3120, 3151, 3152
Zero-point energy: 546.4 kJ/mol
Entropy at 298.15 K (vibrations below 60 cm^-1 counted as 60): 406.6 J/(mol K)
Rotational constants (GHz): 4.108, 1.055, 0.983

## CN(C)BCS, C3H10BNS

Frequencies (harmonic, cm-1): 52, 96, 163, 188, 204, 291, 298, 358, 414, 480, 674, 752, 845, 877, 951, 1001, 1081, 1092, 1128, 1129, 1185, 1199, 1231, 1281, 1447, 1459, 1482, 1493, 1494, 1506, 1513, 1572, 2610, 2697, 3016, 3019, 3068, 3069, 3073, 3121, 3153, 3154
Zero-point energy: 352.4 kJ/mol
Entropy at 298.15 K (vibrations below 60 cm^-1 counted as 60): 375.7 J/(mol K)
Rotational constants (GHz): 5.692, 1.364, 1.290

## CN(C)BC[N+](=O)[O-], C3H9BN2O2

Frequencies (harmonic, cm-1): 41, 44, 136, 151, 188, 231, 240, 349, 400, 458, 472, 682, 698, 732, 874, 953, 954, 978, 1082, 1094, 1128, 1185, 1186, 1212, 1266, 1294, 1419, 1450, 1454, 1471, 1493, 1502, 1506, 1513, 1585, 1608, 2640, 3025, 3028, 3079, 3082, 3086, 3146, 3148, 3158
Zero-point energy: 361.4 kJ/mol
Entropy at 298.15 K (vibrations below 60 cm^-1 counted as 60): 397.1 J/(mol K)
Rotational constants (GHz): 4.777, 0.896, 0.863

## CN(C)CBC(F)(F)F, C4H9BF3N

Frequencies (harmonic, cm-1): 29, 53, 104, 133, 222, 267, 272, 281, 310, 352, 433, 446, 504, 532, 553, 644, 812, 870, 945, 980, 1048, 1068, 1104, 1117, 1123, 1166, 1180, 1204, 1288, 1312, 1331, 1402, 1421, 1444, 1475, 1494, 1503, 1508, 1516, 2688, 2872, 2935, 2941, 2981, 3079, 3081, 3126, 3129
Zero-point energy: 360.5 kJ/mol
Entropy at 298.15 K (vibrations below 60 cm^-1 counted as 60): 417.7 J/(mol K)
Rotational constants (GHz): 3.392, 0.704, 0.662